Bond strengths, calculated (isolated molecules, 298.15 K, from a machine-learned potential, ±0.02 eV)

**C=CC=CC=CF**

bond,radicals formed,bond dissociation enthalpy (eV)
C-F,[CH]=CC=CC=C + [F] (fluorine atom),5.399
C-C,[CH]=CC=C + [CH]=CF,5.258
C-C,[CH]=C (vinyl radical) + [CH]=CC=CF,5.098
C-H,C=CC=CC=[C]F + [H] (hydrogen atom),4.930
C-H,[CH]=CC=CC=CF + [H] (hydrogen atom),4.872
C-H,C=CC=[C]C=CF + [H] (hydrogen atom),4.557
C-H,C=C[C]=CC=CF + [H] (hydrogen atom),4.504
C-H,C=CC=C[C]=CF + [H] (hydrogen atom),4.364
C-H,C=[C]C=CC=CF + [H] (hydrogen atom),4.172

**CC(=O)NC1CC1c1ccccc1**

bond,radicals formed,bond dissociation enthalpy (eV)
C-C,CC(=O)NC1[CH]C1 + [c]1ccccc1 (phenyl radical),4.928
C-H,CC(=O)NC1CC1c1cc[c]cc1 + [H] (hydrogen atom),4.886
C-H,CC(=O)NC1CC1c1c[c]ccc1 + [H] (hydrogen atom),4.874
C-H,CC(=O)NC1CC1c1[c]cccc1 + [H] (hydrogen atom),4.871
C-H,CC(=O)NC1[CH]C1c1ccccc1 + [H] (hydrogen atom),4.723
C-N,CC([NH])=O + [CH]1CC1c1ccccc1,4.505
N-H,CC(=O)[N]C1CC1c1ccccc1 + [H] (hydrogen atom),4.408
C-H,CC(=O)N[C]1CC1c1ccccc1 + [H] (hydrogen atom),4.370
C-H,[CH2]C(=O)NC1CC1c1ccccc1 + [H] (hydrogen atom),4.282
C-H,CC(=O)NC1C[C]1c1ccccc1 + [H] (hydrogen atom),4.261
C-N,C[C]=O (acetyl radical) + [NH]C1CC1c1ccccc1,3.952
C-C,[CH3] (methyl radical) + O=[C]NC1CC1c1ccccc1,3.837

**C=CCN(C)C(=O)CN(C)C**

bond,radicals formed,bond dissociation enthalpy (eV)
C-H,[CH]=CCN(C)C(=O)CN(C)C + [H] (hydrogen atom),4.824
C-H,C=[C]CN(C)C(=O)CN(C)C + [H] (hydrogen atom),4.679
C-C,[CH]=C (vinyl radical) + [CH2]N(C)C(=O)CN(C)C,4.042
C-H,[CH2]N(CC=C)C(=O)CN(C)C + [H] (hydrogen atom),4.039
C-H,[CH2]N(C)CC(=O)N(C)CC=C + [H] (hydrogen atom),4.033
C-N,C=CC[N]C(=O)CN(C)C + [CH3] (methyl radical),3.909
C-N,C=CC[N]C + CN(C)C[C]=O,3.909
C-H,C=CCN(C)C(=O)[CH]N(C)C + [H] (hydrogen atom),3.660
C-H,C=C[CH]N(C)C(=O)CN(C)C + [H] (hydrogen atom),3.567
C-N,C=CCN(C)C(=O)C[N]C + [CH3] (methyl radical),3.434
C-C,C=CCN(C)[C]=O + [CH2]N(C)C,3.331
C-N,[CH2]C=C (allyl radical) + C[N]C(=O)CN(C)C,3.296
C-N,[CH2]C(=O)N(C)CC=C + C[N]C,3.279

**O=C(O)COC(=O)CO**

bond,radicals formed,bond dissociation enthalpy (eV)
O-H,[O]C(=O)COC(=O)CO + [H] (hydrogen atom),4.856
O-H,[O]CC(=O)OCC(=O)O + [H] (hydrogen atom),4.751
C-O,O=[C]COC(=O)CO + [OH] (hydroxyl radical),4.748
C-O,[O]CC(=O)O + O=[C]CO,4.433
C-H,O=C(O)[CH]OC(=O)CO + [H] (hydrogen atom),4.072
C-C,O=[C]OCC(=O)O + [CH2]O,4.006
C-O,[CH2]C(=O)OCC(=O)O + [OH] (hydroxyl radical),3.932
C-C,O=[C]O + [CH2]OC(=O)CO,3.902
C-O,[CH2]C(=O)O + [O]C(=O)CO,3.717
C-H,O=C(O)COC(=O)[CH]O + [H] (hydrogen atom),3.673